Torsional profiles (computed, gas phase, the rest relaxed at each angle, atoms numbered as in the SMILES, hydrogens last, ±0.4 kJ/mol):

PCc1ccccc1

| P1-C2-C3-C4 angle (degrees) | torsional energy (kJ/mol) |
| --- | --- |
| 0 | 9 |
| 60 | 3 |
| 120 | 3 |
| 180 | 9 |
| 240 | 3 |
| 300 | 3 |

N#Cc1cc(O)n[nH]1

| C4-C5-O6-H10 angle (degrees) | torsional energy (kJ/mol) |
| --- | --- |
| 0 | 13 |
| 60 | 18 |
| 120 | 14 |
| 180 | 0 |
| 240 | 14 |
| 300 | 18 |

C=C(C)[C@@H]1C=C(Br)C1

| C1-C2-C4-C5 angle (degrees) | torsional energy (kJ/mol) |
| --- | --- |
| 0 | 0 |
| 60 | 10 |
| 120 | 5 |
| 180 | 10 |
| 240 | 2 |
| 300 | 15 |

FC(F)(F)ON1CCCO1

| C2-O5-N6-C7 angle (degrees) | torsional energy (kJ/mol) |
| --- | --- |
| 0 | 50 |
| 60 | 29 |
| 120 | 2 |
| 180 | 8 |
| 240 | 2 |
| 300 | 29 |